Calculated conformers (gas phase, atoms numbered as in the SMILES, hydrogens last, machine-learned potential, ±0.4 kJ/mol)

**C[Si](C)(CS)[C@@H]1CCOC[C@H]1/C=N/O**

| conformer | shape | ΔE (kJ/mol) |
| --- | --- | --- |
| 1 | C1-Si2-C4-S5 -66°; Si2-C4-S5-H23 -63°; C1-Si2-C6-C7 -37°; C10-C11-C12-N13 98°; C12-N13-O14-H33 -176°; Si2 on C6 equatorial; C12 on C11 equatorial | 0.0 |
| 2 | C1-Si2-C4-S5 60°; Si2-C4-S5-H23 -55°; C1-Si2-C6-C7 -159°; C10-C11-C12-N13 -118°; C12-N13-O14-H33 -179°; Si2 on C6 equatorial; C12 on C11 equatorial | 2.5 |
| 3 | C1-Si2-C4-S5 -73°; Si2-C4-S5-H23 168°; C1-Si2-C6-C7 80°; C10-C11-C12-N13 -117°; C12-N13-O14-H33 -179°; Si2 on C6 equatorial; C12 on C11 equatorial | 2.8 |
| 4 | C1-Si2-C4-S5 -54°; Si2-C4-S5-H23 -176°; C1-Si2-C6-C7 -158°; C10-C11-C12-N13 -118°; C12-N13-O14-H33 -179°; Si2 on C6 equatorial; C12 on C11 equatorial | 3.7 |
| 5 | C1-Si2-C4-S5 -37°; Si2-C4-S5-H23 -179°; C1-Si2-C6-C7 78°; C10-C11-C12-N13 -118°; C12-N13-O14-H33 -179°; Si2 on C6 equatorial; C12 on C11 equatorial | 5.3 |

**C[Si](C)(CS)[C@@H]1CCOC[C@H]1/C=N\O**

| conformer | shape | ΔE (kJ/mol) |
| --- | --- | --- |
| 1 | C1-Si2-C4-S5 -159°; Si2-C4-S5-H23 46°; C1-Si2-C6-C7 -159°; C10-C11-C12-N13 -108°; C12-N13-O14-H33 179°; Si2 on C6 equatorial; C12 on C11 equatorial | 0.0 |
| 2 | C1-Si2-C4-S5 -178°; Si2-C4-S5-H23 -59°; C1-Si2-C6-C7 -77°; C10-C11-C12-N13 -87°; C12-N13-O14-H33 -178°; Si2 on C6 equatorial; C12 on C11 equatorial | 2.5 |
| 3 | C1-Si2-C4-S5 179°; Si2-C4-S5-H23 38°; C1-Si2-C6-C7 77°; C10-C11-C12-N13 68°; C12-N13-O14-H33 180°; Si2 on C6 equatorial; C12 on C11 equatorial | 3.0 |
| 4 | C1-Si2-C4-S5 -63°; Si2-C4-S5-H23 -58°; C1-Si2-C6-C7 84°; C10-C11-C12-N13 68°; C12-N13-O14-H33 -179°; Si2 on C6 equatorial; C12 on C11 equatorial | 3.6 |
| 5 | C1-Si2-C4-S5 -154°; Si2-C4-S5-H23 -177°; C1-Si2-C6-C7 -157°; C10-C11-C12-N13 68°; C12-N13-O14-H33 -180°; Si2 on C6 equatorial; C12 on C11 equatorial | 7.2 |

**C[Si](C)(CS)c1c(N(C[C@@H](O)F)c2nnon2)nsc1S**

| conformer | shape | ΔE (kJ/mol) |
| --- | --- | --- |
| 1 | C1-Si2-C4-S5 -54°; Si2-C4-S5-H30 59°; C1-Si2-C6-C7 118°; C6-C7-N8-C9 139°; C7-N8-C9-C10 84°; hydrogen bond O11-H···N18 1.86 Å | 0.0 |
| 2 | C1-Si2-C4-S5 -179°; Si2-C4-S5-H30 62°; C1-Si2-C6-C7 -18°; C6-C7-N8-C9 127°; C7-N8-C9-C10 86°; hydrogen bond O11-H···N18 1.87 Å | 2.3 |
| 3 | C1-Si2-C4-S5 -61°; Si2-C4-S5-H30 173°; C1-Si2-C6-C7 2°; C6-C7-N8-C9 133°; C7-N8-C9-C10 -105°; hydrogen bond O11-H···N17 2.02 Å | 6.7 |
| 4 | C1-Si2-C4-S5 176°; Si2-C4-S5-H30 -29°; C1-Si2-C6-C7 103°; C6-C7-N8-C9 -130°; C7-N8-C9-C10 40°; hydrogen bond O11-H···N18 1.98 Å | 7.8 |
| 5 | C1-Si2-C4-S5 -179°; Si2-C4-S5-H30 -63°; C1-Si2-C6-C7 -71°; C6-C7-N8-C9 97°; C7-N8-C9-C10 -152°; hydrogen bond O11-H···N17 1.91 Å | 9.8 |

**C[Si](C)(CS)c1n[nH]c2c1CN[C@@H](S(N)(=O)=O)[C@H]2CO**

| conformer | shape | ΔE (kJ/mol) |
| --- | --- | --- |
| 1 | C1-Si2-C4-S5 67°; Si2-C4-S5-H29 -30°; C1-Si2-C6-N7 19°; N12-C13-S14-N15 80°; C13-S14-N15-H35 -68°; hydrogen bond N8-H···O20 2.25 Å | 0.0 |
| 2 | C1-Si2-C4-S5 65°; Si2-C4-S5-H29 25°; C1-Si2-C6-N7 25°; N12-C13-S14-N15 -62°; C13-S14-N15-H35 55° | 3.3 |
| 3 | C1-Si2-C4-S5 -179°; Si2-C4-S5-H29 59°; C1-Si2-C6-N7 98°; N12-C13-S14-N15 174°; C13-S14-N15-H35 -90°; hydrogen bond N15-H···O20 2.29 Å; hydrogen bond O20-H···O16 1.98 Å | 11.5 |
| 4 | C1-Si2-C4-S5 63°; Si2-C4-S5-H29 46°; C1-Si2-C6-N7 19°; N12-C13-S14-N15 -157°; C13-S14-N15-H35 110°; hydrogen bond N8-H···O20 2.26 Å | 11.7 |
| 5 | C1-Si2-C4-S5 -61°; Si2-C4-S5-H29 -54°; C1-Si2-C6-N7 149°; N12-C13-S14-N15 -66°; C13-S14-N15-H35 -137° | 11.8 |

**C[Si](C)(C[N+](=O)[O-])[C@@H]1[C@@H](N)CCCN1CN**

| conformer | shape | ΔE (kJ/mol) |
| --- | --- | --- |
| 1 | C1-Si2-C4-N5 74°; Si2-C4-N5-O6 -85°; C1-Si2-C8-C9 165°; C8-C9-N10-H27 180°; C13-N14-C15-N16 73°; Si2 on C8 equatorial; N10 on C9 equatorial; C15 on N14 axial | 0.0 |
| 2 | C1-Si2-C4-N5 51°; Si2-C4-N5-O6 -93°; C1-Si2-C8-C9 -70°; C8-C9-N10-H27 -175°; C13-N14-C15-N16 -165°; Si2 on C8 axial; N10 on C9 axial; C15 on N14 axial | 12.7 |
| 3 | C1-Si2-C4-N5 70°; Si2-C4-N5-O6 92°; C1-Si2-C8-C9 -177°; C8-C9-N10-H27 180°; C13-N14-C15-N16 -69°; Si2 on C8 axial; N10 on C9 axial; C15 on N14 axial | 13.8 |
| 4 | C1-Si2-C4-N5 171°; Si2-C4-N5-O6 80°; C1-Si2-C8-C9 153°; C8-C9-N10-H27 57°; C13-N14-C15-N16 79°; Si2 on C8 equatorial; N10 on C9 equatorial; C15 on N14 axial | 15.2 |
| 5 | C1-Si2-C4-N5 164°; Si2-C4-N5-O6 44°; C1-Si2-C8-C9 39°; C8-C9-N10-H27 55°; C13-N14-C15-N16 77°; Si2 on C8 equatorial; N10 on C9 equatorial; C15 on N14 axial | 15.4 |

**C[Si](C)(C[N+](=O)[O-])[C@@H]1[C@H](N)CCCN1CN**

| conformer | shape | ΔE (kJ/mol) |
| --- | --- | --- |
| 1 | C1-Si2-C4-N5 -78°; Si2-C4-N5-O6 81°; C1-Si2-C8-C9 85°; C8-C9-N10-H27 -56°; C13-N14-C15-N16 68°; Si2 on C8 equatorial; N10 on C9 axial; C15 on N14 equatorial | 0.0 |
| 2 | C1-Si2-C4-N5 -72°; Si2-C4-N5-O6 -101°; C1-Si2-C8-C9 -161°; C8-C9-N10-H27 -50°; C13-N14-C15-N16 66°; Si2 on C8 equatorial; N10 on C9 axial; C15 on N14 equatorial | 0.9 |
| 3 | C1-Si2-C4-N5 -6°; Si2-C4-N5-O6 88°; C1-Si2-C8-C9 -31°; C8-C9-N10-H27 73°; C13-N14-C15-N16 -65°; Si2 on C8 equatorial; N10 on C9 axial; C15 on N14 equatorial | 13.0 |
| 4 | C1-Si2-C4-N5 -16°; Si2-C4-N5-O6 -82°; C1-Si2-C8-C9 88°; C8-C9-N10-H27 79°; C13-N14-C15-N16 -68°; Si2 on C8 equatorial; N10 on C9 axial; C15 on N14 equatorial | 14.4 |
| 5 | C1-Si2-C4-N5 79°; Si2-C4-N5-O6 101°; C1-Si2-C8-C9 -27°; C8-C9-N10-H27 78°; C13-N14-C15-N16 -73°; Si2 on C8 equatorial; N10 on C9 axial; C15 on N14 equatorial | 14.9 |